## Enthalpies of isomers (computed, isolated molecules, 298.15 K)

### C16H27BrN4O (±0.014 eV)

isomer	ΔH relative to the lowest isomer listed (eV)
C[C@H](N(C#N)C1CC1)[C@]1(NC[C@@H]2C[C@@H]2Br)CC[C@H](N(C)O)C1	0.004
C[C@H](N(C#N)C1CC1)[C@]1(NC[C@H]2C[C@H]2Br)CC[C@@H](N(C)O)C1	0.000
C[C@H](N(C#N)C1CC1)[C@]1(NC[C@H]2C[C@@H]2Br)CC[C@@H](N(C)O)C1	0.063
C[C@H](N(C#N)C1CC1)[C@]1(NC[C@@H]2C[C@H]2Br)CC[C@@H](N(C)O)C1	0.018

### C15H19NO (±0.012 eV)

isomer	ΔH relative to the lowest isomer listed (eV)
C=C[C@H](O/C=C\C1CCC1)c1ccc(N)cc1	0.029
C=C[C@H](O/C=C/C1CCC1)c1ccc(N)cc1	0.000

### C11H12N2 (±0.02 eV)

isomer	ΔH relative to the lowest isomer listed (eV)
N#CCNc1cccc(C2CC2)c1	1.638
C=CN(C)Cc1ccc(C#N)cc1	1.437
CCc1c[nH]c(-c2ccccc2)n1	0.000
C(#C[C@H]1CCNC1)c1ccccn1	2.424
Cc1ccc(N2C[C@H]2CC#N)cc1	1.640
CCc1ccc2cncc(C)c2n1	0.013
N#CN1CC[C@H](c2ccccc2)C1	1.016
N#CCc1ncccc1C1CCC1	1.374

### C5H11NO2S (±0.018 eV)

isomer	ΔH relative to the lowest isomer listed (eV)
C/C(=C\CN)S(C)(=O)=O	0.017
CS(=O)(=O)C/C=C/CN	0.000
CS(=O)(=O)/C=C/CCN	0.095
C=CN(C)CS(C)(=O)=O	0.284
C[S@](=O)[C@@H](O)/C=C\CN	0.414

### C17H24N4O2S (±0.04 eV)

isomer	ΔH relative to the lowest isomer listed (eV)
CC(C)(C)c1cc2c(NS(=O)(=O)C3CCCCC3)nccc2nn1	0.483
CN(C)[C@]1(S(C)(=O)=O)CCC[C@@H](/C=N/c2ccc3cn[nH]c3c2)C1	1.398
O=S(=O)(c1ccccc1CNc1cnn[nH]1)C1CCCCCCC1	1.653
N[C@H]1C[C@H]1C(=O)N[C@H]1C[C@H]2C[C@@H](C(=O)Nc3cnsc3)CC[C@@H]2C1	0.000
O=S(=O)(Nc1ccnc2cc[nH]c12)[C@H]1CC[C@@H]2CCNC[C@H]2CC1	0.036
CCc1nccnc1/N=C/[C@H]1CSC[C@H]2[C@@H]1NCC[C@H]2C(=O)OC	0.242

### C9H11N (±0.009 eV)

isomer	ΔH relative to the lowest isomer listed (eV)
C[C@@H]1C=C[C@H](CC#N)C=C1	0.000
C[C@@H]1C=C[C@@H](CC#N)C=C1	0.010